## Isomers, computed (isolated molecules, 298.15 K)

### C8H13NO2 (±0.009 eV)

{"isomer": "C=C(C)/C=C/N(C)CC(=O)O", "relative_enthalpy_ev": 0.000}
{"isomer": "C=C(C)/C=C\\N(C)CC(=O)O", "relative_enthalpy_ev": 0.243}

### C15H25NO3S2 (±0.04 eV)

{"isomer": "CS[C@@H]1C[C@]2(C(=O)OCS)CC[C@@H](C)CN[C@]2(C(C)=O)C1", "relative_enthalpy_ev": 0.000}
{"isomer": "CCO[C@@H]1S[C@@H](N(C)C2(C=O)CCOCC2)[C@@H]2SCC[C@@H]21", "relative_enthalpy_ev": 1.306}
{"isomer": "CCO[C@@H]1C[C@@H](CCC=O)O[C@]2(CSC3CC3)S[C@@H]2[C@H]1N", "relative_enthalpy_ev": 2.478}

### C13H17N (±0.01 eV)

{"isomer": "CC[C@@H]1C[C@@H]1/C=C/c1ccc(N)cc1", "relative_enthalpy_ev": 0.000}
{"isomer": "CC[C@@H]1C[C@H]1/C=C/c1ccc(N)cc1", "relative_enthalpy_ev": 0.014}
{"isomer": "CC[C@@H]1C[C@H]1/C=C\\c1ccc(N)cc1", "relative_enthalpy_ev": 0.031}
{"isomer": "CC[C@@H]1C[C@@H]1/C=C\\c1ccc(N)cc1", "relative_enthalpy_ev": 0.048}

### C7H16N2O (±0.009 eV)

{"isomer": "CO/C=C/N(C)CN(C)C", "relative_enthalpy_ev": 0.000}
{"isomer": "CO/C=C\\N(C)CN(C)C", "relative_enthalpy_ev": 0.054}

### C11H8BrNOS (±0.03 eV)

{"isomer": "O=C(Nc1ccccc1Br)c1ccsc1", "relative_enthalpy_ev": 0.000}
{"isomer": "O/C(=C\\c1ccnc(Br)c1)c1ccsc1", "relative_enthalpy_ev": 0.945}

### C5H6N2O6 (±0.01 eV)

{"isomer": "COC(=O)CC(=O)O/N=C/[N+](=O)[O-]", "relative_enthalpy_ev": 0.000}
{"isomer": "COC(=O)CC(=O)O/N=C\\[N+](=O)[O-]", "relative_enthalpy_ev": 0.115}

### C16H18N4OS2 (±0.014 eV)

{"isomer": "OCCc1cccc(/C=N/[C@@H]2CCCS2)c1/N=N/c1ccns1", "relative_enthalpy_ev": 0.000}
{"isomer": "OCCc1cccc(/C=N\\[C@@H]2CCCS2)c1/N=N/c1ccns1", "relative_enthalpy_ev": 0.140}

### C6H9FOS (±0.008 eV)

{"isomer": "CSCC(=O)/C=C/CF", "relative_enthalpy_ev": 0.000}
{"isomer": "CSCC(=O)/C=C\\CF", "relative_enthalpy_ev": 0.023}